## Calculated conformers of N#C[C@H](CN)C(F)F (isolated molecules, atoms numbered as in the SMILES, hydrogens last, ±0.004 eV)

conformer	shape	energy above the lowest (eV)
1	C2-C3-C4-N5 -60°; C3-C4-N5-H12 75°; C2-C3-C6-F7 -61°	0.000
2	C2-C3-C4-N5 63°; C3-C4-N5-H12 -73°; C2-C3-C6-F7 -175°	0.051
3	C2-C3-C4-N5 -58°; C3-C4-N5-H12 55°; C2-C3-C6-F7 -65°	0.063
4	C2-C3-C4-N5 59°; C3-C4-N5-H12 -60°; C2-C3-C6-F7 -173°	0.065
5	C2-C3-C4-N5 -179°; C3-C4-N5-H12 95°; C2-C3-C6-F7 65°	0.082